Proton affinities (computed, gas phase, 298.15 K, machine-learned potential, ±0.5 kcal/mol)

CN(C)N1CCC(C=O)C1

ion formed: atom | proton affinity (kcal/mol)
- C[NH+](C)N1CCC(C=O)C1: N | 233.0
- CN(C)[NH+]1CCC(C=O)C1: N | 231.8

CN(C)N1CCC(CN)C1

- CN(C)[NH+]1CCC(CN)C1: N | 241.6
- C[NH+](C)N1CCC(CN)C1: N | 232.5

CN(C)N1CCC(CO)C1

- CN(C)[NH+]1CCC(CO)C1: N | 237.2
- C[NH+](C)N1CCC(CO)C1: N | 233.9

CN(C)N1CCC(N)C1

- CN(C)[NH+]1CCC(N)C1: N | 236.1
- CN(C)N1CCC([NH3+])C1: N | 231.3
- C[NH+](C)N1CCC(N)C1: N | 228.7